Computed isomers (isolated molecules, 298.15 K, machine-learned potential, ±0.012 eV):

C12H14N2O2:

isomer: relative enthalpy (eV)
CO/C(Cc1ccc(OC)cc1)=N\CC#N: 0.143
CO/C(Cc1ccc(OC)cc1)=N/CC#N: 0.000

C13H22F3NOS2:

CN[C@@H]1CCS[C@@H]2[C@H](CCCCC[C@H]2OC(F)(F)F)S1: 0.191
CN[C@@H]1CCS[C@H]2[C@@H](OC(F)(F)F)CCCCC[C@H]2S1: 0.108
CN[C@@H]1CCS[C@@H]2[C@H](OC(F)(F)F)CCCCC[C@H]2S1: 0.061
CN[C@@H]1CCS[C@@H]2[C@@H](OC(F)(F)F)CCCCC[C@@H]2S1: 0.000

C13H13ClF3N3O2S:

O[C@@H](c1cc2nnsc2c(Cl)c1OC(F)(F)F)[C@H]1CCCCN1: 0.041
O[C@@H](c1cc2nnsc2c(Cl)c1OC(F)(F)F)[C@@H]1CCCCN1: 0.000

C14H23NS:

C(#C[C@@H]1CCCCCCS1)[C@H]1CCCNC1: 0.065
C(#C[C@@H]1CCCCCCS1)[C@@H]1CCCNC1: 0.000